# Electron affinities of radicals (calculated, gas phase, 298.15 K, ±0.5 kcal/mol)

radical: anion; electron affinity (kcal/mol)
- [CH2]C(=O)C1CCC(N)CC1: [CH2-]C(=O)C1CCC(N)CC1; 45.0
- CC(=O)[C]1CCC(N)CC1: CC(=O)[C-]1CCC(N)CC1; 36.4
- CC(=O)C1CCC([NH])CC1: CC(=O)C1CCC([NH-])CC1; 23.7
- COC=NOC(=O)[CH]COC: COC=NOC(=O)[CH-]COC; 49.5
- O=C1OCC([SiH3])[C]1C(F)(F)F: O=C1OCC([SiH3])[C-]1C(F)(F)F; 63.4
- [S]C#CCS: [S-]C#CCS; 61.3
- [S]CC#CS: [S-]CC#CS; 54.7
- [NH]CC(=O)C=CC(O)CCl: [NH-]CC(=O)C=CC(O)CCl; 37.8
- N[CH]C(=O)C=CC(O)CCl: N[CH-]C(=O)C=CC(O)CCl; 47.1
- NCC(=O)C=CC([O])CCl: NCC(=O)C=CC([O-])CCl; 70.2
- CO[CH]C(=O)N=Cc1ccccc1: CO[CH-]C(=O)N=Cc1ccccc1; 43.2
- C[C](C#N)CN: C[C-](C#N)CN; 31.2
- CC(C#N)C[NH]: CC(C#N)C[NH-]; 31.9
- [O]C(=O)C1C=CCOO1: O=C([O-])C1C=CCOO1; 88.2
- CSC(CC[NH])CCBr: CSC(CC[NH-])CCBr; 28.7